Calculated tautomers (gas phase, 298.15 K, machine-learned potential, ±0.5 kcal/mol)

{"tautomer_a": "CN(CC1CC1)C(O)=CO", "tautomer_b": "CN(CC1CC1)C(=O)CO", "delta_h_a_to_b_kcal_per_mol": -26.0, "delta_g_a_to_b_kcal_per_mol": -26.3}
{"tautomer_a": "CN(CC1CC1)C(O)C=O", "tautomer_b": "CN(CC1CC1)C(=O)CO", "delta_h_a_to_b_kcal_per_mol": -18.6, "delta_g_a_to_b_kcal_per_mol": -18.9}
{"tautomer_a": "CN(CC1CC1)C(O)=CS(C)(=O)=O", "tautomer_b": "CN(CC1CC1)C(=O)CS(C)(=O)=O", "delta_h_a_to_b_kcal_per_mol": -12.4, "delta_g_a_to_b_kcal_per_mol": -13.1}
{"tautomer_a": "CN(CC1CC1)C(O)=Cc1ccccc1", "tautomer_b": "CN(CC1CC1)C(=O)Cc1ccccc1", "delta_h_a_to_b_kcal_per_mol": -20.3, "delta_g_a_to_b_kcal_per_mol": -20.5}
{"tautomer_a": "CN(CC1CCC1)C(O)=CCCl", "tautomer_b": "CN(CC1CCC1)C(=O)CCCl", "delta_h_a_to_b_kcal_per_mol": -21.7, "delta_g_a_to_b_kcal_per_mol": -22.5}
{"tautomer_a": "CN(CC1CCC1)C(=O)C=[N+]([O-])O", "tautomer_b": "CN(CC1CCC1)C(=O)C[N+](=O)[O-]", "delta_h_a_to_b_kcal_per_mol": -10.9, "delta_g_a_to_b_kcal_per_mol": -11.0}
{"tautomer_a": "CN(CC1CCC1)C(O)=C[N+](=O)[O-]", "tautomer_b": "CN(CC1CCC1)C(=O)C[N+](=O)[O-]", "delta_h_a_to_b_kcal_per_mol": -5.2, "delta_g_a_to_b_kcal_per_mol": -5.9}
{"tautomer_a": "CN(CC1CCC1)C(O)=C=[N+]([O-])O", "tautomer_b": "CN(CC1CCC1)C(=O)C[N+](=O)[O-]", "delta_h_a_to_b_kcal_per_mol": -41.3, "delta_g_a_to_b_kcal_per_mol": -41.7}
{"tautomer_a": "CN(CC1CCC1)C(O)=Cc1cccs1", "tautomer_b": "CN(CC1CCC1)C(=O)Cc1cccs1", "delta_h_a_to_b_kcal_per_mol": -19.1, "delta_g_a_to_b_kcal_per_mol": -19.5}
{"tautomer_a": "CN(C=CO)C(O)=CC#N", "tautomer_b": "CN(CC=O)C(=O)CC#N", "delta_h_a_to_b_kcal_per_mol": -19.0, "delta_g_a_to_b_kcal_per_mol": -19.5}
{"tautomer_a": "CN(C=CO)C(=O)CC#N", "tautomer_b": "CN(CC=O)C(=O)CC#N", "delta_h_a_to_b_kcal_per_mol": -5.1, "delta_g_a_to_b_kcal_per_mol": -5.8}
{"tautomer_a": "CN(CC=O)C(O)=CC#N", "tautomer_b": "CN(CC=O)C(=O)CC#N", "delta_h_a_to_b_kcal_per_mol": -13.0, "delta_g_a_to_b_kcal_per_mol": -13.5}
{"tautomer_a": "CN(C=CO)C(=O)C=C(O)O", "tautomer_b": "CN(CC=O)C(=O)CC(=O)O", "delta_h_a_to_b_kcal_per_mol": -12.0, "delta_g_a_to_b_kcal_per_mol": -13.5}
{"tautomer_a": "CN(C=CO)C(=O)CC(=O)O", "tautomer_b": "CN(CC=O)C(=O)CC(=O)O", "delta_h_a_to_b_kcal_per_mol": -6.9, "delta_g_a_to_b_kcal_per_mol": -7.1}
{"tautomer_a": "CN(CC=O)C(=O)C=C(O)O", "tautomer_b": "CN(CC=O)C(=O)CC(=O)O", "delta_h_a_to_b_kcal_per_mol": -7.9, "delta_g_a_to_b_kcal_per_mol": -8.6}
{"tautomer_a": "CN(C=CO)C(O)=CC(=O)O", "tautomer_b": "CN(CC=O)C(=O)CC(=O)O", "delta_h_a_to_b_kcal_per_mol": -14.4, "delta_g_a_to_b_kcal_per_mol": -15.2}